A distorted molecule: calculated positions (Å) and forces (kJ/mol/Å, ±0.9); atoms in the order of the SMILES, hydrogens last

O=CCc1ccncc1

Energy above the relaxed shape: 29.7 kJ/mol

16
positions, forces
O -0.045 3.275 -1.039 102.8 -208.0 162.4
C 0.435 2.383 -0.305 -237.0 238.0 -145.6
C -0.433 1.507 0.594 17.4 80.0 -149.4
C -0.235 0.099 0.225 72.1 -203.4 64.2
C 0.534 -0.756 1.041 6.4 17.7 6.1
C 0.739 -2.086 0.654 -2.8 126.9 121.2
N 0.224 -2.624 -0.421 59.0 -129.9 -53.6
C -0.444 -1.843 -1.228 -113.7 174.1 46.0
C -0.749 -0.502 -0.924 7.5 72.4 -81.3
H 1.493 2.247 -0.299 99.7 -36.5 11.3
H -0.195 1.723 1.601 43.4 -3.7 110.9
H -1.448 1.797 0.435 -67.5 31.5 -18.3
H 0.961 -0.404 1.993 -20.3 -12.9 -56.9
H 1.308 -2.709 1.308 28.0 -45.7 20.8
H -0.882 -2.271 -2.090 -17.7 -43.4 -78.0
H -1.314 0.125 -1.638 22.9 -56.9 40.2